Bond lengths and angles (calculated, gas phase, atoms numbered as in the SMILES, hydrogens last)

CS(=O)(=O)/C=C/[C@H]1C[C@@H]1CCO

bond	length (Å)
C1-S2	1.766
S2=O3	1.435
S2=O4	1.434
S2-C5	1.748
C5=C6	1.335
C6-C7	1.462
C7-C8	1.516
C8-C9	1.490
C9-C10	1.505
C10-C11	1.520
C11-O12	1.419
C9-C7	1.517

angle	value (degrees)
C1-S2-O3	107.8
C1-S2-O4	107.5
C1-S2-C5	103.8
O3-S2-O4	120.3
O3-S2-C5	108.5
O4-S2-C5	107.7
S2-C5-C6	120.0
C5-C6-C7	124.8
C6-C7-C8	118.7
C6-C7-C9	118.5
C8-C7-C9	58.8
C7-C8-C9	60.6
C8-C9-C10	120.9
C8-C9-C7	60.5

CCC(=O)C[C@H](O)F

bond	length (Å)
C1-C2	1.516
C2-C3	1.503
C3=O4	1.216
C3-C5	1.517
C5-C6	1.520
C6-O7	1.364
C6-F8	1.398

angle	value (degrees)
C1-C2-C3	113.7
C2-C3-O4	122.1
C2-C3-C5	117.1
O4-C3-C5	120.8
C3-C5-C6	111.8
C5-C6-O7	114.2
C5-C6-F8	106.3
O7-C6-F8	110.3

CC(=O)Oc1cc(Cl)c(C(N)=O)o1

bond	length (Å)
C1-C2	1.494
C2=O3	1.194
C2-O4	1.375
O4-C5	1.350
C5:C6	1.357
C6:C7	1.431
C7-Cl8	1.698
C7:C9	1.360
C9-C10	1.470
C10-N11	1.358
C10=O12	1.216
C9:O13	1.379
O13:C5	1.343

angle	value (degrees)
C1-C2-O3	127.2
C1-C2-O4	109.5
O3-C2-O4	123.3
C2-O4-C5	119.4
O4-C5-C6	136.7
O4-C5-O13	110.9
C6-C5-O13	112.5
C5-C6-C7	104.1
C6-C7-Cl8	124.5
C6-C7-C9	108.0
Cl8-C7-C9	127.5
C7-C9-C10	133.3
C7-C9-O13	108.6
C10-C9-O13	118.1

C=C(C#N)/C=C/c1ccccc1

bond	length (Å)
C1=C2	1.344
C2-C3	1.440
C3#N4	1.158
C2-C5	1.457
C5=C6	1.343
C6-C7	1.462
C7:C8	1.401
C8:C9	1.386
C9:C10	1.393
C10:C11	1.389
C11:C12	1.390
C12:C7	1.398

angle	value (degrees)
C1-C2-C3	119.0
C1-C2-C5	123.4
C3-C2-C5	117.6
C2-C3-N4	178.4
C2-C5-C6	123.8
C5-C6-C7	126.3
C6-C7-C8	123.2
C6-C7-C12	118.5
C8-C7-C12	118.4
C7-C8-C9	120.6
C8-C9-C10	120.4
C9-C10-C11	119.6
C10-C11-C12	120.0
C11-C12-C7	121.0

CC(=O)Oc1cnc(N)n1C(F)F

bond	length (Å)
C1-C2	1.496
C2=O3	1.195
C2-O4	1.369
O4-C5	1.367
C5:C6	1.353
C6:N7	1.395
N7:C8	1.297
C8-N9	1.378
C8:N10	1.381
N10-C11	1.409
C11-F12	1.357
C11-F13	1.350
N10:C5	1.396

angle	value (degrees)
C1-C2-O3	127.0
C1-C2-O4	109.7
O3-C2-O4	123.2
C2-O4-C5	118.8
O4-C5-C6	138.0
O4-C5-N10	115.0
C6-C5-N10	107.0
C5-C6-N7	109.2
C6-N7-C8	106.4
N7-C8-N9	126.2
N7-C8-N10	112.0
N9-C8-N10	121.6
C8-N10-C11	128.5
C8-N10-C5	105.3

CP(C)[C@]12COCC[C@]1(C#N)CCCO2

bond	length (Å)
C1-P2	1.838
P2-C3	1.838
P2-C4	1.921
C4-C5	1.526
C5-O6	1.415
O6-C7	1.418
C7-C8	1.523
C8-C9	1.530
C9-C10	1.480
C10#N11	1.157
C9-C12	1.533
C12-C13	1.527
C13-C14	1.521
C14-O15	1.431
C9-C4	1.553
O15-C4	1.420

angle	value (degrees)
C1-P2-C3	97.2
C1-P2-C4	106.5
C3-P2-C4	97.7
P2-C4-C5	113.2
P2-C4-C9	112.5
P2-C4-O15	107.8
C5-C4-C9	107.9
C5-C4-O15	106.6
C9-C4-O15	108.5
C4-C5-O6	111.5
C5-O6-C7	114.1
O6-C7-C8	112.0
C7-C8-C9	109.3
C8-C9-C10	107.3